**Isomers of C5H6FNO3 (computed, gas phase, 298.15 K, machine-learned potential, ±0.02 eV)**

{"isomer": "NC(=O)/C(O)=C/C(=O)CF", "enthalpy_above_the_lowest_of_these_ev": 0.000}
{"isomer": "CO[C@H]1C(=O)NC(=O)[C@@H]1F", "enthalpy_above_the_lowest_of_these_ev": 0.232}
{"isomer": "O=C(O)CC(=O)/N=C/CF", "enthalpy_above_the_lowest_of_these_ev": 0.344}
{"isomer": "CC(=O)O/C=N\\C(=O)CF", "enthalpy_above_the_lowest_of_these_ev": 0.514}
{"isomer": "N#CCOC(=O)OCCF", "enthalpy_above_the_lowest_of_these_ev": 0.698}
{"isomer": "O=C1[C@H](F)CC[C@H]1[N+](=O)[O-]", "enthalpy_above_the_lowest_of_these_ev": 3.231}